Enthalpies of isomers of C7H8F3NO3 (calculated, gas phase, 298.15 K, ±0.01 eV):

{"isomer": "C=C(CO/C=C\\OC(F)(F)F)C(N)=O", "enthalpy_above_the_lowest_of_these_ev": 0.000}
{"isomer": "C=C(CO/C=C/OC(F)(F)F)C(N)=O", "enthalpy_above_the_lowest_of_these_ev": 0.047}